Conformers, computed (isolated molecules, atoms numbered as in the SMILES, hydrogens last, from a machine-learned potential, ±0.1 kcal/mol)

NC(=O)[C@@H]1CCCCO[C@]1(CCO)B(O)O:

conformer: shape, ΔE (kcal/mol)
- 1: H17-N1-C2-O3 8°; N1-C2-C4-C5 -67°; O9-C10-C11-C12 -57°; C10-C11-C12-O13 -62°; C11-C12-O13-H32 -55°, 0.00
- 2: H17-N1-C2-O3 12°; N1-C2-C4-C5 37°; O9-C10-C11-C12 56°; C10-C11-C12-O13 59°; C11-C12-O13-H32 40°; hydrogen bond O13-H···O3 1.96 Å; hydrogen bond O16-H···O9 1.97 Å, 0.45
- 3: H17-N1-C2-O3 -170°; N1-C2-C4-C5 15°; O9-C10-C11-C12 -53°; C10-C11-C12-O13 84°; C11-C12-O13-H32 -177°; hydrogen bond O15-H···O9 1.98 Å; hydrogen bond O16-H···O3 2.08 Å, 1.58
- 4: H17-N1-C2-O3 6°; N1-C2-C4-C5 -69°; O9-C10-C11-C12 63°; C10-C11-C12-O13 -172°; C11-C12-O13-H32 -58°, 1.85
- 5: H17-N1-C2-O3 12°; N1-C2-C4-C5 -142°; O9-C10-C11-C12 -41°; C10-C11-C12-O13 -40°; C11-C12-O13-H32 75°; hydrogen bond O13-H···O9 2.15 Å, 5.42

NC(=O)[C@@H]1CCCN1:

- 1: H9-N1-C2-O3 -3°; N1-C2-C4-C5 119°, 0.00
- 2: H9-N1-C2-O3 -178°; N1-C2-C4-C5 130°, 0.17
- 3: H9-N1-C2-O3 -173°; N1-C2-C4-C5 148°, 2.66
- 4: H9-N1-C2-O3 -169°; N1-C2-C4-C5 -27°, 5.03

NC(=O)[C@@H]1CCCN[C@@]1(CO)CCCn1nnc([N+](=O)[O-])n1:

- 1: H23-N1-C2-O3 0°; N1-C2-C4-C5 -120°; N8-C9-C10-O11 162°; C9-C10-O11-H35 74°; N8-C9-C12-C13 -59°; C2 on C4 equatorial; C10 on C9 axial; C12 on C9 equatorial; hydrogen bond O11-H···O3 1.85 Å, 0.00
- 2: H23-N1-C2-O3 -168°; N1-C2-C4-C5 77°; N8-C9-C10-O11 68°; C9-C10-O11-H35 -165°; N8-C9-C12-C13 -171°; C2 on C4 axial; C10 on C9 equatorial; C12 on C9 axial; hydrogen bond N1-H···N8 2.09 Å, 0.01
- 3: H23-N1-C2-O3 -1°; N1-C2-C4-C5 -123°; N8-C9-C10-O11 42°; C9-C10-O11-H35 -28°; N8-C9-C12-C13 -58°; C2 on C4 equatorial; C10 on C9 axial; C12 on C9 equatorial; hydrogen bond O11-H···N8 2.03 Å, 0.11
- 4: H23-N1-C2-O3 -153°; N1-C2-C4-C5 58°; N8-C9-C10-O11 -167°; C9-C10-O11-H35 76°; N8-C9-C12-C13 -178°; C2 on C4 axial; C10 on C9 equatorial; C12 on C9 axial; hydrogen bond N1-H···N8 2.22 Å; hydrogen bond O11-H···O3 2.12 Å, 0.37
- 5: H23-N1-C2-O3 10°; N1-C2-C4-C5 -130°; N8-C9-C10-O11 -177°; C9-C10-O11-H35 -86°; N8-C9-C12-C13 -66°; C2 on C4 axial; C10 on C9 equatorial; C12 on C9 axial, 1.57